Conformers of N#Cc1cc(Oc2cccc(CO)c2)cc([N+](=O)[O-])c1 (calculated, isolated molecules, atoms numbered as in the SMILES, hydrogens last, ±0.4 kJ/mol)

| conformer | shape | energy above the lowest (kJ/mol) |
| --- | --- | --- |
| 1 | C4-C5-O6-C7 -168°; C5-O6-C7-C8 -120°; C10-C11-C12-O13 148°; C11-C12-O13-H27 -65°; C15-C16-N17-O18 177° | 0.00 |
| 2 | C4-C5-O6-C7 -172°; C5-O6-C7-C8 -106°; C10-C11-C12-O13 170°; C11-C12-O13-H27 178°; C15-C16-N17-O18 -1° | 1.64 |
| 3 | C4-C5-O6-C7 -174°; C5-O6-C7-C8 79°; C10-C11-C12-O13 33°; C11-C12-O13-H27 62°; C15-C16-N17-O18 1° | 1.70 |
| 4 | C4-C5-O6-C7 4°; C5-O6-C7-C8 -99°; C10-C11-C12-O13 38°; C11-C12-O13-H27 64°; C15-C16-N17-O18 0° | 1.97 |